Bond dissociation enthalpies, calculated (gas phase, 298.15 K, from a machine-learned potential, ±0.6 kcal/mol)

**C=Cc1cccc(S(=O)(=O)NCBr)c1**

bond	radicals formed	bond dissociation enthalpy (kcal/mol)
C-C	[CH]=C + O=S(=O)(NCBr)c1c[c]ccc1	116.7
C-S	C=Cc1c[c]ccc1 + O=[S](=O)NCBr	86.2
N-S	C=Cc1cccc([S](=O)=O)c1 + [NH]CBr	74.5
C-N	C=Cc1cccc(S([NH])(=O)=O)c1 + [CH2]Br	92.3
C-Br	[CH2]NS(=O)(=O)c1cccc(C=C)c1 + [Br]	66.7
C-H	[CH]=Cc1cccc(S(=O)(=O)NCBr)c1 + [H]	112.2
C-H	C=[C]c1cccc(S(=O)(=O)NCBr)c1 + [H]	103.6
C-H	C=Cc1[c]ccc(S(=O)(=O)NCBr)c1 + [H]	113.3
C-H	C=Cc1c[c]cc(S(=O)(=O)NCBr)c1 + [H]	113.3
C-H	C=Cc1cc[c]c(S(=O)(=O)NCBr)c1 + [H]	114.6
N-H	C=Cc1cccc(S(=O)(=O)[N]CBr)c1 + [H]	105.6
C-H	C=Cc1cccc(S(=O)(=O)N[CH]Br)c1 + [H]	96.5
C-H	C=Cc1[c]c(S(=O)(=O)NCBr)ccc1 + [H]	113.8

**NC(=O)CC(=O)OC(=O)COC(F)(F)F**

bond	radicals formed	bond dissociation enthalpy (kcal/mol)
C-N	[NH2] + O=[C]CC(=O)OC(=O)COC(F)(F)F	101.2
C-C	N[C]=O + [CH2]C(=O)OC(=O)COC(F)(F)F	82.7
C-C	[CH2]C(N)=O + O=[C]OC(=O)COC(F)(F)F	88.1
C-O	NC(=O)C[C]=O + [O]C(=O)COC(F)(F)F	92.5
C-O	NC(=O)CC([O])=O + O=[C]COC(F)(F)F	91.3
C-C	NC(=O)CC(=O)O[C]=O + [CH2]OC(F)(F)F	86.7
C-O	[CH2]C(=O)OC(=O)CC(N)=O + [O]C(F)(F)F	90.2
C-O	NC(=O)CC(=O)OC(=O)C[O] + F[C](F)F	102.6
C-F	NC(=O)CC(=O)OC(=O)CO[C](F)F + [F]	128.2
N-H	[NH]C(=O)CC(=O)OC(=O)COC(F)(F)F + [H]	113.8
C-H	NC(=O)[CH]C(=O)OC(=O)COC(F)(F)F + [H]	93.2
C-H	NC(=O)CC(=O)OC(=O)[CH]OC(F)(F)F + [H]	92.4